Conformers (calculated, isolated molecules, atoms numbered as in the SMILES, hydrogens last, ±0.1 kcal/mol)

CC(C)CC=C=COC(F)(F)F

conformer: shape, energy above the lowest (kcal/mol)
- 1: C1-C2-C4-C5 -174°; C2-C4-C5-C6 -125°; C6-C7-O8-C9 -5°; C7-O8-C9-F10 -179°, 0.00
- 2: C1-C2-C4-C5 -173°; C2-C4-C5-C6 -121°; C6-C7-O8-C9 -179°; C7-O8-C9-F10 -59°, 0.56
- 3: C1-C2-C4-C5 178°; C2-C4-C5-C6 -108°; C6-C7-O8-C9 169°; C7-O8-C9-F10 -59°, 0.93
- 4: C1-C2-C4-C5 -59°; C2-C4-C5-C6 -109°; C6-C7-O8-C9 179°; C7-O8-C9-F10 -60°, 1.01

ClCC1C=CC=CC=C1

- 1: Cl1-C2-C3-C4 -62°, 0.00
- 2: Cl1-C2-C3-C4 -178°, 0.28
- 3: Cl1-C2-C3-C4 62°, 0.65
- 4: Cl1-C2-C3-C4 -66°, 4.87

CN(C)[C@H](O)OB(O)n1nnnc1C/C=N/O

- 1: C1-N2-C4-O5 63°; N2-C4-O5-H25 49°; N2-C4-O6-B7 -156°; C4-O6-B7-O8 10°; O6-B7-O8-H26 179°, 0.00
- 2: C1-N2-C4-O5 54°; N2-C4-O5-H25 -165°; N2-C4-O6-B7 -47°; C4-O6-B7-O8 12°; O6-B7-O8-H26 9°; hydrogen bond O8-H···N2 1.89 Å, 1.21
- 3: C1-N2-C4-O5 -72°; N2-C4-O5-H25 -163°; N2-C4-O6-B7 -47°; C4-O6-B7-O8 14°; O6-B7-O8-H26 6°; hydrogen bond O8-H···N2 1.89 Å, 1.66
- 4: C1-N2-C4-O5 -70°; N2-C4-O5-H25 171°; N2-C4-O6-B7 -174°; C4-O6-B7-O8 -4°; O6-B7-O8-H26 168°; hydrogen bond O5-H···O8 2.18 Å; hydrogen bond O8-H···N16 1.83 Å, 2.38
- 5: C1-N2-C4-O5 170°; N2-C4-O5-H25 -42°; N2-C4-O6-B7 170°; C4-O6-B7-O8 -12°; O6-B7-O8-H26 -9°; hydrogen bond O8-H···O5 2.00 Å, 2.68